Calculated tautomeric equilibria (isolated molecules, 298.15 K, machine-learned potential, ±2 kJ/mol):

| tautomer A | tautomer B | ΔH (A to B) (kJ/mol) | ΔG (A to B) (kJ/mol) | B at equilibrium (%) |
| --- | --- | --- | --- | --- |
| CSCNc1cccc(C(C)=O)c1 | C=C(O)c1cccc(NCSC)c1 | 55 | 55 | <1 |
| CSCNc1cccc(NC(C)=O)c1 | C=C(O)Nc1cccc(NCSC)c1 | 103 | 106 | <1 |
| CSCNc1cccc(NC(C)=O)c1 | CSCNc1cccc(N=C(C)O)c1 | 45 | 48 | <1 |
| CSCNc1cccc(O)c1 | CSCNC1=CC(=O)CC=C1 | 50 | 47 | <1 |
| CSCNc1cccc(O)c1 | CSCN=C1C=CCC(=O)C1 | 75 | 72 | <1 |
| CSCNc1cccc(O)c1 | CSCN=C1CC=CC(=O)C1 | 77 | 74 | <1 |
| CSCNc1cccc(O)c1 | CSCN=C1C=CCC(O)=C1 | 83 | 82 | <1 |
| CSCNc1cccc(OC(C)=O)c1 | C=C(O)Oc1cccc(NCSC)c1 | 106 | 108 | <1 |
| CSc1cccc(NCC(=O)O)c1 | CSc1cccc(N=CC(O)O)c1 | 93 | 93 | <1 |
| CSc1cccc(NCC(=O)O)c1 | CSc1cccc(NC=C(O)O)c1 | 90 | 90 | <1 |
| CSc1cccc(NCOC(C)=O)c1 | C=C(O)OCNc1cccc(SC)c1 | 116 | 117 | <1 |
| Cc1cccc(NCC=O)c1 | Cc1cccc(N=CCO)c1 | 17 | 17 | <1 |
| Cc1cccc(NCC=O)c1 | Cc1cccc(NC=CO)c1 | 23 | 24 | <1 |
| FC(F)(F)CNc1cccc(S)c1 | FC(F)(F)CN=C1CC=CC(=S)C1 | 103 | 104 | <1 |
| FC(F)(F)CNc1cccc(S)c1 | FC(F)(F)CN=C1C=CCC(=S)C1 | 108 | 109 | <1 |
| FC(F)(F)CNc1cccc(S)c1 | FC(F)(F)CN=C1C=CC=C(S)C1 | 91 | 90 | <1 |
| FC(F)(F)CNc1cccc(S)c1 | FC(F)(F)CNC1=CC(=S)CC=C1 | 79 | 79 | <1 |